# Calculated bonds broken and formed (gas phase, 298.15 K, bond dissociation enthalpies in kcal/mol, machine-learned potential, ±0.6 kcal/mol)

c1cc(CC2CNCC3CCCC32)[nH]n1 + hydrogen sulfide (S) -> Sc1ccn[nH]1 + CC1CNCC2CCCC12: ΔH 7.7 kcal/mol
  broken: C-C in c1cc(CC2CNCC3CCCC32)[nH]n1 112.5, S-H in hydrogen sulfide (S) 90.9
  formed: C-S in Sc1ccn[nH]1 94.3, C-H in CC1CNCC2CCCC12 101.4